Tautomeric equilibria (calculated, gas phase, 298.15 K, machine-learned potential, ±0.013 eV):

{"tautomer_a": "C=NC=C(N)O", "tautomer_b": "C=NCC(N)=O", "delta_h_a_to_b_ev": -0.644, "delta_g_a_to_b_ev": -0.678, "b_at_equilibrium": ">99"}
{"tautomer_a": "C=NCC(=N)O", "tautomer_b": "C=NCC(N)=O", "delta_h_a_to_b_ev": -0.545, "delta_g_a_to_b_ev": -0.560, "b_at_equilibrium": ">99"}
{"tautomer_a": "C=C(O)N(C)CC1CO1", "tautomer_b": "CC(=O)N(C)CC1CO1", "delta_h_a_to_b_ev": -0.968, "delta_g_a_to_b_ev": -1.039, "b_at_equilibrium": ">99"}